Reaction enthalpies from bond strengths (computed, isolated molecules, 298.15 K, bond dissociation enthalpies in kJ/mol, ±2 kJ/mol)

NCc1coc(CO)n1 + chlorine, ClCl -> OCc1nc(Cl)co1 + NCCl
Broken: C-C in NCc1coc(CO)n1 435.7, Cl-Cl in chlorine, ClCl 242.0
Formed: C-Cl in OCc1nc(Cl)co1 419.5, C-Cl in NCCl 342.8
ΔH = 677.7 - 762.3 = -84.6 kJ/mol